Computed bond dissociation enthalpies (gas phase, 298.15 K, from a machine-learned potential, ±0.02 eV):

CC1CCC(N(C)C)C1:

bond: radicals formed; bond dissociation enthalpy (eV)
- C-H: [CH2]C1CCC(N(C)C)C1 + hydrogen atom ([H]); 4.398
- C-H: CC1[CH]C(N(C)C)CC1 + hydrogen atom ([H]); 4.249
- C-H: CC1C[CH]C(N(C)C)C1 + hydrogen atom ([H]); 4.234
- C-H: CC1[CH]CC(N(C)C)C1 + hydrogen atom ([H]); 4.189
- C-H: C[C]1CCC(N(C)C)C1 + hydrogen atom ([H]); 4.103
- C-H: [CH2]N(C)C1CCC(C)C1 + hydrogen atom ([H]); 4.035
- C-H: CC1CC[C](N(C)C)C1 + hydrogen atom ([H]); 3.906
- C-C: methyl radical ([CH3]) + CN(C)C1C[CH]CC1; 3.742
- C-N: C[N]C1CCC(C)C1 + methyl radical ([CH3]); 3.377
- C-N: CC1C[CH]CC1 + C[N]C; 3.325

CCC1CCC(Br)C1:

- C-H: [CH2]CC1CCC(Br)C1 + hydrogen atom ([H]); 4.402
- C-H: C[CH]C1CCC(Br)C1 + hydrogen atom ([H]); 4.288
- C-H: CCC1[CH]CC(Br)C1 + hydrogen atom ([H]); 4.212
- C-H: CCC1CC[C](Br)C1 + hydrogen atom ([H]); 4.151
- C-H: CC[C]1CCC(Br)C1 + hydrogen atom ([H]); 4.123
- C-H: CCC1[CH]C(Br)CC1 + hydrogen atom ([H]); 4.065
- C-H: CCC1C[CH]C(Br)C1 + hydrogen atom ([H]); 4.052
- C-C: methyl radical ([CH3]) + [CH2]C1CCC(Br)C1; 3.894
- C-C: ethyl radical ([CH2]C) + BrC1C[CH]CC1; 3.714
- C-Br: CCC1C[CH]CC1 + bromine atom ([Br]); 3.000

CCC1CCC(C=O)C1:

- C-H: [CH2]CC1CCC(C=O)C1 + hydrogen atom ([H]); 4.397
- C-H: C[CH]C1CCC(C=O)C1 + hydrogen atom ([H]); 4.282
- C-H: CCC1[CH]C(C=O)CC1 + hydrogen atom ([H]); 4.238
- C-H: CCC1[CH]CC(C=O)C1 + hydrogen atom ([H]); 4.217
- C-H: CCC1C[CH]C(C=O)C1 + hydrogen atom ([H]); 4.177
- C-H: CC[C]1CCC(C=O)C1 + hydrogen atom ([H]); 4.140
- C-H: CCC1CCC([C]=O)C1 + hydrogen atom ([H]); 3.879
- C-C: methyl radical ([CH3]) + [CH2]C1CCC(C=O)C1; 3.876
- C-C: ethyl radical ([CH2]C) + O=CC1C[CH]CC1; 3.729
- C-H: CCC1CC[C](C=O)C1 + hydrogen atom ([H]); 3.714
- C-C: CCC1C[CH]CC1 + formyl radical ([CH]=O); 3.499

CCC1CCC(SC)C1:

- C-H: [CH2]CC1CCC(SC)C1 + hydrogen atom ([H]); 4.402
- C-H: C[CH]C1CCC(SC)C1 + hydrogen atom ([H]); 4.281
- C-H: CCC1[CH]CC(SC)C1 + hydrogen atom ([H]); 4.188
- C-H: CCC1[CH]C(SC)CC1 + hydrogen atom ([H]); 4.178
- C-H: CCC1C[CH]C(SC)C1 + hydrogen atom ([H]); 4.175
- C-H: CC[C]1CCC(SC)C1 + hydrogen atom ([H]); 4.129
- C-H: [CH2]SC1CCC(CC)C1 + hydrogen atom ([H]); 4.052
- C-H: CCC1CC[C](SC)C1 + hydrogen atom ([H]); 3.902
- C-C: methyl radical ([CH3]) + [CH2]C1CCC(SC)C1; 3.857
- C-C: ethyl radical ([CH2]C) + CSC1C[CH]CC1; 3.704
- C-S: CCC1CCC([S])C1 + methyl radical ([CH3]); 3.195
- C-S: CCC1C[CH]CC1 + C[S]; 3.028

CSC1CCC(C=O)C1:

- C-H: CSC1[CH]CC(C=O)C1 + hydrogen atom ([H]); 4.253
- C-H: CSC1C[CH]C(C=O)C1 + hydrogen atom ([H]); 4.236
- C-H: CSC1[CH]C(C=O)CC1 + hydrogen atom ([H]); 4.232
- C-H: [CH2]SC1CCC(C=O)C1 + hydrogen atom ([H]); 4.101
- C-H: CS[C]1CCC(C=O)C1 + hydrogen atom ([H]); 3.998
- C-H: CSC1CCC([C]=O)C1 + hydrogen atom ([H]); 3.912
- C-H: CSC1CC[C](C=O)C1 + hydrogen atom ([H]); 3.796
- C-C: CSC1C[CH]CC1 + formyl radical ([CH]=O); 3.568
- C-S: methyl radical ([CH3]) + O=CC1CCC([S])C1; 3.269
- C-S: C[S] + O=CC1C[CH]CC1; 3.122

CSC1CCC(CO)C1:

- O-H: CSC1CCC(C[O])C1 + hydrogen atom ([H]); 4.528
- C-H: CSC1C[CH]C(CO)C1 + hydrogen atom ([H]); 4.213
- C-H: CSC1[CH]C(CO)CC1 + hydrogen atom ([H]); 4.197
- C-H: CSC1[CH]CC(CO)C1 + hydrogen atom ([H]); 4.157
- C-H: CSC1CC[C](CO)C1 + hydrogen atom ([H]); 4.133
- C-H: CSC1CCC([CH]O)C1 + hydrogen atom ([H]); 4.123
- C-O: [CH2]C1CCC(SC)C1 + hydroxyl radical ([OH]); 4.073
- C-H: [CH2]SC1CCC(CO)C1 + hydrogen atom ([H]); 4.048
- C-H: CS[C]1CCC(CO)C1 + hydrogen atom ([H]); 3.921
- C-C: CSC1C[CH]CC1 + [CH2]O; 3.622
- C-S: methyl radical ([CH3]) + OCC1CCC([S])C1; 3.191
- C-S: C[S] + OCC1C[CH]CC1; 3.046

CSC1CCC(Cl)C1:

- C-H: CSC1[CH]CC(Cl)C1 + hydrogen atom ([H]); 4.208
- C-H: CSC1C[CH]C(Cl)C1 + hydrogen atom ([H]); 4.175
- C-H: CSC1CC[C](Cl)C1 + hydrogen atom ([H]); 4.150
- C-H: CSC1[CH]C(Cl)CC1 + hydrogen atom ([H]); 4.137
- C-H: [CH2]SC1CCC(Cl)C1 + hydrogen atom ([H]); 4.073
- C-H: CS[C]1CCC(Cl)C1 + hydrogen atom ([H]); 3.943
- C-Cl: CSC1C[CH]CC1 + chlorine atom ([Cl]); 3.619
- C-S: methyl radical ([CH3]) + [S]C1CCC(Cl)C1; 3.226
- C-S: C[S] + ClC1C[CH]CC1; 3.050

CSC1CCC(F)C1:

- C-F: CSC1C[CH]CC1 + fluorine atom ([F]); 4.883
- C-H: CSC1CC[C](F)C1 + hydrogen atom ([H]); 4.283
- C-H: CSC1C[CH]C(F)C1 + hydrogen atom ([H]); 4.229
- C-H: CSC1[CH]C(F)CC1 + hydrogen atom ([H]); 4.199
- C-H: CSC1[CH]CC(F)C1 + hydrogen atom ([H]); 4.197
- C-H: [CH2]SC1CCC(F)C1 + hydrogen atom ([H]); 4.058
- C-H: CS[C]1CCC(F)C1 + hydrogen atom ([H]); 3.922
- C-S: methyl radical ([CH3]) + FC1CCC([S])C1; 3.216
- C-S: C[S] + FC1C[CH]CC1; 3.031